## Vibrations of Br[C@H]1CCCC[C@@H]1Br, C6H10Br2, calculated (isolated molecules, harmonic)

Vibrational wavenumbers, cm⁻¹: 103, 138, 177, 179, 237, 324, 364, 457, 481, 564, 673, 675, 823, 833, 884, 889, 920, 1024, 1056, 1057, 1086, 1145, 1151, 1172, 1209, 1235, 1292, 1307, 1342, 1356, 1385, 1395, 1398, 1398, 1480, 1482, 1496, 1506, 3037, 3038, 3043, 3045, 3089, 3096, 3102, 3103, 3130, 3137
Zero-point energy: 398 kJ/mol
Entropy at 298.15 K (vibrations below 60 cm^-1 counted as 60): 382.5 J/(mol K)
Rotational constants (GHz): 1.579, 0.536, 0.465